## Calculated conformers of N#CCC[C@H](N)c1ccc([N+](=O)[O-])cc1 (gas phase, atoms numbered as in the SMILES, hydrogens last, machine-learned potential, ±0.4 kJ/mol)

{"conformer": "1", "shape": "C2-C3-C4-C5 58°; C3-C4-C5-N6 178°; C4-C5-N6-H21 59°; C4-C5-C7-C8 76°; C9-C10-N11-O12 178°", "relative_energy_kj_per_mol": 0.0}
{"conformer": "2", "shape": "C2-C3-C4-C5 -54°; C3-C4-C5-N6 -56°; C4-C5-N6-H21 -171°; C4-C5-C7-C8 -96°; C9-C10-N11-O12 -2°", "relative_energy_kj_per_mol": 3.5}
{"conformer": "3", "shape": "C2-C3-C4-C5 -176°; C3-C4-C5-N6 61°; C4-C5-N6-H21 177°; C4-C5-C7-C8 -81°; C9-C10-N11-O12 -1°", "relative_energy_kj_per_mol": 4.6}
{"conformer": "4", "shape": "C2-C3-C4-C5 -64°; C3-C4-C5-N6 -62°; C4-C5-N6-H21 -70°; C4-C5-C7-C8 -109°; C9-C10-N11-O12 178°", "relative_energy_kj_per_mol": 4.7}
{"conformer": "5", "shape": "C2-C3-C4-C5 55°; C3-C4-C5-N6 -179°; C4-C5-N6-H21 178°; C4-C5-C7-C8 -111°; C9-C10-N11-O12 -2°", "relative_energy_kj_per_mol": 5.1}